# Bond dissociation enthalpy by substituent (computed, isolated molecules, 298.15 K, machine-learned potential, ±2 kJ/mol)

substituent	molecule	product	bond dissociation enthalpy (kJ/mol)
H	CSCCCBr	[CH2]SC + [CH2]CBr	335.2
methyl	CSCCC(C)Br	[CH2]SC + [CH2]C(C)Br	336.0
benzyl	CSCCC(Br)Cc1ccccc1	[CH2]SC + [CH2]C(Br)Cc1ccccc1	336.3
4-fluorophenyl	CSCCC(Br)c1ccc(F)cc1	[CH2]SC + [CH2]C(Br)c1ccc(F)cc1	339.0
2-thienyl	CSCCC(Br)c1cccs1	[CH2]SC + [CH2]C(Br)c1cccs1	339.6
4-nitrophenyl	CSCCC(Br)c1ccc([N+](=O)[O-])cc1	[CH2]SC + [CH2]C(Br)c1ccc([N+](=O)[O-])cc1	339.7

substituent	molecule	product	bond dissociation enthalpy (kJ/mol)
methylsulfonyl	CC(CS(C)(=O)=O)CS(C)(=O)=O	C[C](CS(C)(=O)=O)CS(C)(=O)=O + [H]	391.5
ethyl	CCCC(C)CS(C)(=O)=O	CCC[C](C)CS(C)(=O)=O + [H]	394.5
H	CC(C)CS(C)(=O)=O	C[C](C)CS(C)(=O)=O + [H]	395.5
amino	CC(CN)CS(C)(=O)=O	C[C](CN)CS(C)(=O)=O + [H]	396.2
vinyl	C=CCC(C)CS(C)(=O)=O	C=CC[C](C)CS(C)(=O)=O + [H]	396.5
hydroxy	CC(CO)CS(C)(=O)=O	C[C](CO)CS(C)(=O)=O + [H]	396.5
carbamoyl	CC(CC(N)=O)CS(C)(=O)=O	C[C](CC(N)=O)CS(C)(=O)=O + [H]	396.9
aminomethyl	CC(CCN)CS(C)(=O)=O	C[C](CCN)CS(C)(=O)=O + [H]	397.2
benzyl	CC(CCc1ccccc1)CS(C)(=O)=O	C[C](CCc1ccccc1)CS(C)(=O)=O + [H]	398.1
ethynyl	C#CCC(C)CS(C)(=O)=O	C#CC[C](C)CS(C)(=O)=O + [H]	399.8
methoxycarbonyl	COC(=O)CC(C)CS(C)(=O)=O	COC(=O)C[C](C)CS(C)(=O)=O + [H]	401.9
acetoxy	CC(=O)OCC(C)CS(C)(=O)=O	C[C](COC(C)=O)CS(C)(=O)=O + [H]	404.4

substituent	molecule	product	bond dissociation enthalpy (kJ/mol)
difluoromethyl	CC(=O)NC(CC(F)F)N=O	CC(=O)N[CH]CC(F)F + [N]=O	137.5
mercapto	CC(=O)NC(CS)N=O	CC(=O)N[CH]CS + [N]=O	141.1
methoxycarbonyl	COC(=O)CC(N=O)NC(C)=O	COC(=O)C[CH]NC(C)=O + [N]=O	143.6
isopropenyl	C=C(C)CC(N=O)NC(C)=O	C=C(C)C[CH]NC(C)=O + [N]=O	144.6
H	CC(=O)NC(C)N=O	C[CH]NC(C)=O + [N]=O	149.6
4-fluorophenyl	CC(=O)NC(Cc1ccc(F)cc1)N=O	CC(=O)N[CH]Cc1ccc(F)cc1 + [N]=O	150.4
allyl	C=CCCC(N=O)NC(C)=O	C=CCC[CH]NC(C)=O + [N]=O	150.7